# Proton affinities (computed, isolated molecules, 298.15 K, from a machine-learned potential, ±0.6 kcal/mol)

## Cc1cccc(C(=O)Nc2ccccc2)c1

ion formed: atom | proton affinity (kcal/mol)
- Cc1cccc(C(=[OH+])Nc2ccccc2)c1: O | 217.8

## COC1CCC(c2ccc(Cl)cc2)C1=O

- COC1CCC(c2ccc(Cl)cc2)C1=[OH+]: O | 202.3
- C[OH+]C1CCC(c2ccc(Cl)cc2)C1=O: O | 197.1

## CC(CN)c1ccc([N+](=O)[O-])cc1

- CC(C[NH3+])c1ccc([N+](=O)[O-])cc1: N | 216.6